# Proton affinities, calculated (gas phase, 298.15 K, from a machine-learned potential, ±0.02 eV)

## C#CCOC(=O)c1cccc(-c2ccccc2)c1

ion formed,atom,proton affinity (eV)
C#CCOC(=[OH+])c1cccc(-c2ccccc2)c1,O,8.833

## O=C(O)c1cccc(O)c1

ion formed,atom,proton affinity (eV)
OC(=[OH+])c1cccc(O)c1,O,8.554
O=C(O)c1cccc([OH2+])c1,O,7.559

## NCC1(N)CCOC1

ion formed,atom,proton affinity (eV)
NCC1([NH3+])CCOC1,N,9.959
NC1(C[NH3+])CCOC1,N,9.799
NCC1(N)CC[OH+]C1,O,9.001

## CC(C)C1CCC(S)C1

ion formed,atom,proton affinity (eV)
CC(C)C1CCC([SH2+])C1,S,8.482